Enthalpies of homolysis (calculated, gas phase, 298.15 K, ±0.019 eV)

C1CCCNCC1:

bond	radicals formed	enthalpy of homolysis (eV)
C-H	[CH]1CCCCNC1 + hydrogen atom ([H])	4.193
C-H	[CH]1CCCNCC1 + hydrogen atom ([H])	4.176
N-H	C1CCC[N]CC1 + hydrogen atom ([H])	4.070
C-H	[CH]1CCCCCN1 + hydrogen atom ([H])	3.882

CN(C)CSCS:

bond	radicals formed	enthalpy of homolysis (eV)
C-H	[CH2]N(C)CSCS + hydrogen atom ([H])	3.951
C-H	CN(C)CS[CH]S + hydrogen atom ([H])	3.883
C-H	CN(C)[CH]SCS + hydrogen atom ([H])	3.876
S-H	CN(C)CSC[S] + hydrogen atom ([H])	3.727
C-N	methyl radical ([CH3]) + C[N]CSCS	3.427
C-N	C[N]C + [CH2]SCS	3.217
C-S	[CH2]N(C)C + [S]CS	2.924
C-S	[CH2]SCN(C)C + sulfanyl radical ([SH])	2.904
C-S	CN(C)C[S] + [CH2]S	2.891

NCCC=CCl:

bond	radicals formed	enthalpy of homolysis (eV)
C-H	NCCC=[C]Cl + hydrogen atom ([H])	4.731
C-H	NCC[C]=CCl + hydrogen atom ([H])	4.687
C-C	[CH2]CN + [CH]=CCl	4.476
N-H	[NH]CCC=CCl + hydrogen atom ([H])	4.335
C-Cl	[CH]=CCCN + chlorine atom ([Cl])	4.150
C-H	N[CH]CC=CCl + hydrogen atom ([H])	4.020
C-N	amino radical ([NH2]) + [CH2]CC=CCl	3.756
C-H	NC[CH]C=CCl + hydrogen atom ([H])	3.753
C-C	[CH2]N + [CH2]C=CCl	2.913